## Enthalpies of isomers of C7H13NO2S, computed (gas phase, 298.15 K, from a machine-learned potential, ±2 kJ/mol)

| isomer | enthalpy above the lowest of these (kJ/mol) |
| --- | --- |
| C=C[C@@H](N)OC/C=C/[S@](C)=O | 35 |
| CN(C)CC(=O)/C=C/[S@@](C)=O | 0 |